## Bonds broken and formed, calculated (gas phase, 298.15 K, bond dissociation enthalpies in kJ/mol, ±1.8 kJ/mol)

C#CC1CN1 + CCl -> C + C#CC1(Cl)CN1; broken H-C in C#CC1CN1 409.7, C-Cl in CCl 349.7; formed H-C in C 438.0, C-Cl in C#CC1(Cl)CN1 332.7; ΔH 759.4 - 770.7 = -11.3 kJ/mol